Bond strengths, calculated (gas phase, 298.15 K, ±0.5 kcal/mol)

COC[SiH3]

bond,radicals formed,bond dissociation enthalpy (kcal/mol)
C-O,[CH3] (methyl radical) + [O]C[SiH3],76.4
C-O,C[O] (methoxy radical) + [CH2][SiH3],78.7
C-Si,[CH2]OC + [SiH3],78.5
C-H,[CH2]OC[SiH3] + [H] (hydrogen atom),96.5
C-H,CO[CH][SiH3] + [H] (hydrogen atom),89.9
Si-H,COC[SiH2] + [H] (hydrogen atom),92.7

CCNC(=O)NC=O

bond,radicals formed,bond dissociation enthalpy (kcal/mol)
C-C,[CH3] (methyl radical) + [CH2]NC(=O)NC=O,84.0
C-N,[CH2]C (ethyl radical) + [NH]C(=O)NC=O,97.8
C-N,CC[NH] + O=[C]NC=O,100.8
C-N,CCN[C]=O + [NH]C=O,105.4
C-N,CCNC([NH])=O + [CH]=O (formyl radical),102.0
C-H,[CH2]CNC(=O)NC=O + [H] (hydrogen atom),102.6
C-H,C[CH]NC(=O)NC=O + [H] (hydrogen atom),93.1
N-H,CC[N]C(=O)NC=O + [H] (hydrogen atom),108.5
N-H,CCNC(=O)[N]C=O + [H] (hydrogen atom),117.1
C-H,CCNC(=O)N[C]=O + [H] (hydrogen atom),95.3

C=Cc1ncccc1C(=O)O

bond,radicals formed,bond dissociation enthalpy (kcal/mol)
C-C,[CH]=C (vinyl radical) + O=C(O)c1[c]nccc1,110.1
C-C,C=Cc1[c]cccn1 + O=[C]O,102.7
C-O,C=Cc1ncccc1[C]=O + [OH] (hydroxyl radical),106.9
C-H,[CH]=Cc1ncccc1C(=O)O + [H] (hydrogen atom),112.2
C-H,C=[C]c1ncccc1C(=O)O + [H] (hydrogen atom),104.8
C-H,C=Cc1n[c]ccc1C(=O)O + [H] (hydrogen atom),106.5
C-H,C=Cc1nc[c]cc1C(=O)O + [H] (hydrogen atom),113.9
C-H,C=Cc1ncc[c]c1C(=O)O + [H] (hydrogen atom),112.7
O-H,C=Cc1ncccc1C([O])=O + [H] (hydrogen atom),108.5